Computed conformers of CO[C@H]1C[C@@H](/C=N/O)[C@@H](C(F)F)[C@H]1Cn1cnnn1 (isolated molecules, atoms numbered as in the SMILES, hydrogens last, machine-learned potential, ±0.4 kJ/mol)

conformer	shape	relative energy (kJ/mol)
1	C1-O2-C3-C4 73°; C4-C5-C6-N7 14°; C6-N7-O8-H28 179°; C5-C9-C10-F11 -67°; C9-C13-C14-N15 180°	0.00
2	C1-O2-C3-C4 75°; C4-C5-C6-N7 -129°; C6-N7-O8-H28 -179°; C5-C9-C10-F11 -180°; C9-C13-C14-N15 -173°	1.91
3	C1-O2-C3-C4 69°; C4-C5-C6-N7 -118°; C6-N7-O8-H28 179°; C5-C9-C10-F11 179°; C9-C13-C14-N15 69°	5.08
4	C1-O2-C3-C4 89°; C4-C5-C6-N7 -117°; C6-N7-O8-H28 178°; C5-C9-C10-F11 -177°; C9-C13-C14-N15 -173°	5.12
5	C1-O2-C3-C4 73°; C4-C5-C6-N7 -121°; C6-N7-O8-H28 180°; C5-C9-C10-F11 47°; C9-C13-C14-N15 -173°	6.51